Calculated bond lengths and angles of C/C=C\S(C)(=O)=O (isolated molecules, atoms numbered as in the SMILES, hydrogens last)

bond: length (Å)
C1-C2: 1.492
C2=C3: 1.335
C3-S4: 1.760
S4-C5: 1.768
S4=O6: 1.434
S4=O7: 1.433
C1-H8: 1.084
C1-H9: 1.091
C1-H10: 1.090
C2-H11: 1.085
C3-H12: 1.081
C5-H13: 1.088
C5-H14: 1.086
C5-H15: 1.087

angle: value (degrees)
C1-C2-C3: 128.7
C2-C3-S4: 125.8
C3-S4-C5: 103.6
C3-S4-O6: 110.1
C3-S4-O7: 106.4
C5-S4-O6: 107.4
C5-S4-O7: 107.9
O6-S4-O7: 120.2